**Electron affinities of radicals, computed (gas phase, 298.15 K, from a machine-learned potential, ±0.5 kcal/mol)**

radical,anion,electron affinity (kcal/mol)
[CH2]C(=O)OCSSCBr,[CH2-]C(=O)OCSSCBr,55.5
CC(C)(C)CSS[CH]S(C)(=O)=O,CC(C)(C)CSS[CH-]S(C)(=O)=O,64.2
[CH2]S(=O)(=O)CSSCC(C)(C)C,[CH2-]S(=O)(=O)CSSCC(C)(C)C,60.7